# Reaction enthalpies from bond strengths, computed (gas phase, 298.15 K, bond dissociation enthalpies in kcal/mol, ±0.5 kcal/mol)

CC(=O)OC(C)CC(=O)O + bromine (BrBr) → CC(Br)CC(=O)O + CC(=O)OBr
Broken: C-O in CC(=O)OC(C)CC(=O)O 89.8, Br-Br in bromine (BrBr) 46.0
Formed: C-Br in CC(Br)CC(=O)O 70.5, O-Br in CC(=O)OBr 42.5
ΔH = 135.8 - 113.0 = 22.8 kcal/mol

NC(C(=O)NCC(=O)O)c1ccncc1 + chlorine (ClCl) → NC(C(=O)NCCl)c1ccncc1 + O=C(O)Cl
Broken: C-C in NC(C(=O)NCC(=O)O)c1ccncc1 85.6, Cl-Cl in chlorine (ClCl) 57.8
Formed: C-Cl in NC(C(=O)NCCl)c1ccncc1 77.9, C-Cl in O=C(O)Cl 84.1
ΔH = 143.4 - 162.0 = -18.6 kcal/mol

C=Cc1cnc(S)cn1 + chlorine (ClCl) → Sc1cnc(Cl)cn1 + vinyl chloride (C=CCl)
Broken: C-C in C=Cc1cnc(S)cn1 114.1, Cl-Cl in chlorine (ClCl) 57.8
Formed: C-Cl in Sc1cnc(Cl)cn1 92.9, C-Cl in vinyl chloride (C=CCl) 94.6
ΔH = 171.9 - 187.5 = -15.6 kcal/mol